Electron affinities of radicals, computed (gas phase, 298.15 K, from a machine-learned potential, ±2 kJ/mol):

radical,anion,electron affinity (kJ/mol)
[O]CN1CCC(C(F)(F)F)C1,[O-]CN1CCC(C(F)(F)F)C1,228.0
[C]#CCC1OC1NC(C)=O,[C-]#CCC1OC1NC(C)=O,352.9
C#CCC1OC1[N]C(C)=O,C#CCC1OC1[N-]C(C)=O,298.6
C#CCC1OC1NC([CH2])=O,C#CCC1OC1NC([CH2-])=O,186.6
CC(C=O)=N[O],CC(C=O)=N[O-],234.1
COC(=O)c1cc([N]C(C)=O)ccn1,COC(=O)c1cc([N-]C(C)=O)ccn1,323.1
[CH2]C(=O)Nc1ccnc(C(=O)OC)c1,[CH2-]C(=O)Nc1ccnc(C(=O)OC)c1,226.5
[CH2]S(=O)(=O)CC(N)c1ccco1,[CH2-]S(=O)(=O)CC(N)c1ccco1,239.1
CS(=O)(=O)[CH]C(N)c1ccco1,CS(=O)(=O)[CH-]C(N)c1ccco1,217.6
CS(=O)(=O)CC([NH])c1ccco1,CS(=O)(=O)CC([NH-])c1ccco1,179.7
CCC1=N[N]N=C1Cl,CCc1n[n-]nc1Cl,339.5
[O]Cc1ccc2cc(O)oc2c1,[O-]Cc1ccc2cc(O)oc2c1,213.2
[O]c1cc2ccc(CO)cc2o1,[O-]c1cc2ccc(CO)cc2o1,241.3